Calculated positions (Å) and forces (eV/Å, ±0.009), distorted molecules. Atoms in the order of the SMILES, hydrogens last

## CC(C)/C=C/OCCCO

Energy above the relaxed shape: 1.161 eV

atom x y z Fx Fy Fz
C1 0.870 -2.552 1.202 1.624 -2.516 -3.513
C2 1.709 -1.530 0.314 -0.775 -1.357 1.050
C3 3.010 -1.210 1.025 0.718 -0.225 -1.280
C4 0.885 -0.307 0.083 0.234 -0.637 2.444
C5 0.560 0.046 -1.108 -2.028 3.092 -4.236
O6 -0.216 1.256 -1.461 2.008 -3.598 -1.478
C7 -0.590 2.108 -0.450 -0.478 -0.790 0.327
C8 -1.880 1.618 0.176 0.041 0.887 1.043
C9 -3.020 1.611 -0.794 0.626 -1.507 -1.404
O10 -2.897 0.553 -1.769 -3.222 -0.034 1.600
H11 0.629 -2.132 2.110 -0.539 0.829 2.136
H12 1.493 -3.587 1.361 -1.552 2.542 -0.328
H13 -0.061 -2.770 0.604 0.847 -0.042 0.886
H14 1.871 -2.046 -0.639 0.177 0.283 0.074
H15 2.755 -0.790 1.974 0.151 0.357 0.740
H16 3.618 -0.484 0.432 -0.395 -0.538 0.580
H17 3.593 -2.139 1.168 -0.188 0.529 0.039
H18 0.468 0.248 0.939 0.511 -0.366 -0.328
H19 0.819 -0.429 -2.086 -0.132 0.323 1.250
H20 0.271 2.189 0.183 0.132 0.517 1.014
H21 -0.770 3.008 -0.984 -0.154 1.200 -0.015
H22 -1.792 0.621 0.592 0.203 -0.177 0.064
H23 -2.119 2.297 1.007 -0.081 -0.129 -0.064
H24 -3.934 1.354 -0.365 -1.417 -0.040 1.258
H25 -3.155 2.519 -1.327 0.116 1.184 -0.286
H26 -2.069 0.633 -2.112 3.575 0.213 -1.573

## CC(C)COC(=S)CC(C)C

Energy above the relaxed shape: 9.085 eV

atom x y z Fx Fy Fz
C1 -1.901 -0.849 -1.712 1.804 3.223 2.391
C2 -0.645 -0.583 -2.545 -2.764 -2.210 1.336
C3 -0.868 -1.498 -3.680 5.871 1.225 -3.678
C4 0.536 -0.878 -1.732 3.894 10.193 -4.849
O5 0.566 0.154 -0.750 1.467 1.863 4.793
C6 1.624 0.221 0.351 0.659 -4.614 -3.032
S7 2.822 -1.129 0.246 -2.611 3.557 0.716
C8 1.416 1.356 1.473 3.191 -1.050 -7.866
C9 0.816 0.777 2.573 -2.224 -6.185 4.731
C10 -0.703 -0.085 2.445 6.121 10.918 -16.513
C11 0.767 1.802 3.622 -6.457 -0.650 3.105
H12 -2.688 -0.666 -2.309 -2.996 0.443 -2.009
H13 -1.970 -0.092 -0.911 0.005 -0.097 -0.148
H14 -2.059 -1.738 -1.195 0.452 -2.072 0.352
H15 -0.599 0.417 -2.862 -0.184 1.327 -0.289
H16 -1.706 -1.400 -4.336 -0.543 0.397 0.040
H17 -0.650 -2.510 -3.455 -0.117 -1.044 0.314
H18 0.252 -1.155 -4.443 -3.246 -1.329 1.518
H19 1.526 -0.477 -2.352 -2.031 -2.108 0.900
H20 0.648 -1.713 -1.351 0.995 -8.156 3.387
H21 0.782 1.865 0.775 -0.745 1.798 0.485
H22 2.477 1.816 1.515 -1.959 -0.550 0.543
H23 1.502 -0.126 2.969 -1.138 1.948 -0.806
H24 -1.029 -0.329 3.193 -5.646 -5.445 14.361
H25 -1.489 0.804 2.040 1.814 -1.661 1.384
H26 -0.796 -0.608 1.515 0.551 -1.348 0.199
H27 0.001 2.672 3.277 1.993 -1.760 1.107
H28 0.223 1.206 4.731 1.606 2.118 -3.221
H29 1.707 2.101 3.885 2.243 1.269 0.746